## Calculated electron affinities of radicals (isolated molecules, 298.15 K, ±0.4 kcal/mol)

radical,anion,electron affinity (kcal/mol)
[NH]Cc1ccccc1,[NH-]Cc1ccccc1,23.7
O=C[CH]C(=O)CBr,O=C[CH-]C(=O)CBr,73.5
O=CCC(=O)[CH]Br,O=CCC(=O)[CH-]Br,57.8
[S]CCCCCS,[S-]CCCCCS,50.8
C=NC[CH]C(=O)O,C=NC[CH-]C(=O)O,45.1
C=NCCC([O])=O,C=NCCC(=O)[O-],80.6